A distorted molecule: computed positions (Å) and forces (kJ/mol/Å, ±0.9); atoms in the order of the SMILES, hydrogens last

COC(=O)CC#CCc1ccccc1

Energy above the relaxed shape: 55.8 kJ/mol

C1: at (-4.334, 3.203, 0.922); force (-26.2, -338.2, -70.5)
O2: at (-3.791, 2.391, -0.210); force (-32.6, 95.2, 163.8)
C3: at (-2.512, 2.089, -0.018); force (245.1, 10.2, 18.8)
O4: at (-1.773, 2.433, 0.904); force (-188.9, -39.8, -119.5)
C5: at (-2.021, 1.284, -1.229); force (-78.0, -55.2, 44.5)
C6: at (-0.623, 0.900, -1.202); force (45.8, 5.1, 15.3)
C7: at (0.550, 0.612, -1.149); force (-64.5, 18.9, 40.5)
C8: at (1.965, 0.284, -1.023); force (-98.2, -303.0, -224.9)
C9: at (2.206, -1.072, -0.302); force (-65.7, 283.1, -44.7)
C10: at (2.241, -1.035, 1.078); force (16.2, 72.4, 66.8)
C11: at (2.448, -2.216, 1.754); force (-40.6, 67.8, 207.4)
C12: at (2.540, -3.415, 1.123); force (23.9, -168.6, -148.5)
C13: at (2.470, -3.439, -0.279); force (5.2, 50.3, -8.0)
C14: at (2.300, -2.238, -0.999); force (34.6, -188.8, 44.8)
H15: at (-5.345, 3.344, 0.660); force (-102.6, 12.5, -17.4)
H16: at (-4.232, 2.608, 1.835); force (-1.6, 31.7, -20.6)
H17: at (-3.836, 4.088, 0.977); force (146.5, 228.6, 21.0)
H18: at (-2.671, 0.387, -1.259); force (30.4, 33.0, -12.8)
H19: at (-2.268, 1.865, -2.108); force (-0.4, 8.4, -22.1)
H20: at (2.478, 1.056, -0.586); force (127.0, 172.5, 106.1)
H21: at (2.303, 0.152, -2.081); force (19.1, 24.9, 74.8)
H22: at (2.125, -0.079, 1.655); force (11.9, -99.6, -78.8)
H23: at (2.453, -2.187, 2.844); force (13.1, -3.7, -22.5)
H24: at (2.679, -4.366, 1.653); force (-7.1, 59.3, -9.0)
H25: at (2.578, -4.357, -0.841); force (-6.5, -8.1, 16.1)
H26: at (2.268, -2.306, -2.072); force (-5.7, 31.1, -20.0)

Bond to hydrogen, length, relaxed length, force on H away from its neighbour:
C1–H15 1.054 1.084 104.4
C1–H16 1.095 1.088 -34.6
C1–H17 1.017 1.088 271.8
C5–H18 1.108 1.091 -44.2
C5–H19 1.082 1.092 22.6
C8–H20 1.025 1.091 238.8
C8–H21 1.118 1.090 -67.9
C10–H22 1.123 1.082 -126.5
C11–H23 1.090 1.081 -22.5
C12–H24 1.098 1.082 -56.6
C13–H25 1.082 1.081 -2.1
C14–H26 1.076 1.082 18.2